**Proton affinities of C[SiH2]C=O, computed (gas phase, 298.15 K, ±1.6 kJ/mol)**

| ion formed | atom | proton affinity (kJ/mol) |
| --- | --- | --- |
| C[SiH2]C=[OH+] | O | 783 |